**Calculated dissociation curves (gas phase, molecules kept rigid in the shapes that they have in contact, zero with the same shapes far apart, ±0.1 kcal/mol)**

**O=CCCCF and CC(C)=O (acetone), O···C**

distance (Å)	interaction energy (kcal/mol)
2.65	-3.2
2.85	-5.5
3.05	-6.0
3.25	-5.7
3.45	-5.1
3.75	-4.0
4.05	-3.1
4.55	-2.0
5.05	-1.4
6.05	-0.7
7.05	-0.4
9.05	-0.2

**C[P@@H][Si](C)(C)C and Br (hydrogen bromide), P···Br**

distance (Å)	interaction energy (kcal/mol)
3.38	-3.3
3.58	-5.3
3.78	-5.7
3.98	-5.5
4.18	-4.9
4.48	-3.8
4.78	-2.9
5.28	-1.8
5.78	-1.1
6.78	-0.5
7.78	-0.2
9.78	-0.1

**C=C (ethylene) and FF (fluorine), C···F**

distance (Å)	interaction energy (kcal/mol)
2.60	-0.4
2.80	-1.0
3.00	-1.1
3.20	-1.1
3.40	-0.9
3.70	-0.7
4.00	-0.5
4.50	-0.2
5.00	-0.1
6.00	0.0
7.00	0.0
9.00	0.0